Computed reaction enthalpies from bond strengths (isolated molecules, 298.15 K, bond dissociation enthalpies in kJ/mol, from a machine-learned potential, ±3 kJ/mol):

CC(C)n1c(N)nnc1S(=O)(=O)Nc1nnc(C(N)O)o1 + chlorine, ClCl -> hydrogen chloride, Cl + CC(C)(Cl)n1c(N)nnc1S(=O)(=O)Nc1nnc(C(N)O)o1; broken H-C in CC(C)n1c(N)nnc1S(=O)(=O)Nc1nnc(C(N)O)o1 399.2, Cl-Cl in chlorine, ClCl 242.0; formed H-Cl in hydrogen chloride, Cl 431.1, C-Cl in CC(C)(Cl)n1c(N)nnc1S(=O)(=O)Nc1nnc(C(N)O)o1 313.5; ΔH 641.2 - 744.6 = -103.4 kJ/mol